Vibrations (calculated, gas phase, harmonic)

**CC(=O)N[C@H]1CC[C@H](S(C)(=O)=O)[C@@H](C(C)=O)C1, C11H19NO4S**

Frequencies (harmonic, cm-1): 15, 40, 50, 55, 72, 98, 112, 124, 141, 152, 193, 196, 207, 242, 262, 288, 324, 350, 365, 368, 412, 427, 449, 479, 489, 517, 565, 596, 604, 629, 643, 709, 755, 769, 796, 842, 875, 905, 927, 950, 968, 973, 978, 991, 1032, 1042, 1052, 1061, 1065, 1102, 1124, 1147, 1168, 1178, 1206, 1225, 1269, 1276, 1278, 1315, 1338, 1350, 1356, 1362, 1369, 1380, 1393, 1398, 1403, 1404, 1416, 1462, 1464, 1476, 1478, 1482, 1493, 1496, 1499, 1509, 1549, 1740, 1754, 3039, 3045, 3047, 3050, 3055, 3064, 3064, 3070, 3078, 3085, 3117, 3123, 3125, 3125, 3162, 3165, 3169, 3180, 3642
Zero-point energy: 792 kJ/mol
Entropy at 298.15 K (vibrations below 60 cm^-1 counted as 60): 580.5 J/(mol K)
Rotational constants (GHz): 0.859, 0.279, 0.257

**CC(=O)N[C@H]1CC[C@@H](S(C)(=O)=O)[C@@H](C(C)=O)C1, C11H19NO4S**

Frequencies (harmonic, cm-1): 22, 37, 49, 50, 74, 80, 100, 115, 151, 163, 181, 194, 230, 247, 250, 280, 314, 336, 359, 374, 393, 408, 446, 471, 484, 498, 527, 553, 608, 625, 635, 667, 732, 772, 795, 842, 899, 927, 930, 963, 967, 974, 984, 995, 1009, 1039, 1060, 1078, 1108, 1119, 1146, 1162, 1171, 1183, 1214, 1235, 1248, 1267, 1300, 1310, 1325, 1339, 1351, 1361, 1365, 1370, 1383, 1391, 1404, 1406, 1424, 1460, 1464, 1476, 1480, 1492, 1493, 1494, 1496, 1507, 1549, 1739, 1778, 2978, 3031, 3040, 3048, 3053, 3058, 3059, 3064, 3066, 3087, 3113, 3122, 3129, 3143, 3148, 3164, 3166, 3182, 3644
Zero-point energy: 791 kJ/mol
Entropy at 298.15 K (vibrations below 60 cm^-1 counted as 60): 586.5 J/(mol K)
Rotational constants (GHz): 0.704, 0.261, 0.224

**CS(=O)(=O)CC(=O)C(=O)COC(F)(F)F, C6H7F3O5S**

Frequencies (harmonic, cm-1): 23, 37, 47, 62, 83, 101, 128, 165, 209, 232, 244, 264, 274, 331, 345, 385, 446, 458, 478, 507, 541, 555, 612, 627, 657, 678, 739, 775, 824, 869, 898, 982, 987, 1004, 1018, 1128, 1144, 1183, 1202, 1234, 1242, 1289, 1319, 1333, 1360, 1378, 1418, 1430, 1460, 1468, 1480, 1774, 1791, 3062, 3070, 3089, 3137, 3168, 3169, 3181
Zero-point energy: 377 kJ/mol
Entropy at 298.15 K (vibrations below 60 cm^-1 counted as 60): 523.9 J/(mol K)
Rotational constants (GHz): 0.974, 0.325, 0.287

**O=C(O[C@]1(B(O)O)CNCOC1)[C@@H]1C[C@H]2CCS[C@@H]2CN1, C12H21BN2O5S**

Frequencies (harmonic, cm-1): 17, 32, 50, 71, 76, 96, 102, 120, 128, 154, 175, 204, 222, 242, 267, 303, 308, 322, 330, 371, 403, 427, 440, 446, 460, 474, 497, 527, 529, 545, 553, 563, 616, 643, 680, 693, 725, 760, 802, 828, 838, 865, 879, 914, 921, 937, 944, 976, 979, 984, 991, 1004, 1021, 1024, 1039, 1059, 1069, 1083, 1094, 1112, 1120, 1152, 1163, 1179, 1184, 1188, 1191, 1210, 1212, 1251, 1270, 1276, 1285, 1293, 1307, 1328, 1335, 1340, 1348, 1359, 1364, 1376, 1381, 1388, 1394, 1406, 1412, 1417, 1429, 1477, 1478, 1488, 1496, 1500, 1504, 1506, 1512, 1522, 1760, 2912, 2955, 2984, 3002, 3026, 3033, 3038, 3046, 3049, 3068, 3081, 3091, 3101, 3104, 3120, 3129, 3140, 3530, 3556, 3856, 3900
Zero-point energy: 924 kJ/mol
Entropy at 298.15 K (vibrations below 60 cm^-1 counted as 60): 607.1 J/(mol K)
Rotational constants (GHz): 0.569, 0.137, 0.127

**O=C[C@H](O)C(=O)CCCl, C5H7ClO3**

Frequencies (harmonic, cm-1): 26, 44, 100, 130, 185, 258, 271, 324, 375, 470, 502, 539, 623, 697, 722, 796, 870, 901, 965, 1011, 1069, 1148, 1180, 1191, 1222, 1258, 1328, 1333, 1376, 1400, 1417, 1442, 1484, 1760, 1785, 3018, 3029, 3043, 3105, 3113, 3172, 3697
Zero-point energy: 313 kJ/mol
Entropy at 298.15 K (vibrations below 60 cm^-1 counted as 60): 410.9 J/(mol K)
Rotational constants (GHz): 2.175, 0.781, 0.718